**Calculated reaction enthalpies from bond strengths (isolated molecules, 298.15 K, bond dissociation enthalpies in kcal/mol, machine-learned potential, ±0.5 kcal/mol)**

N#CCOC(=O)C(N)Cl + CCl (chloromethane) -> CN (methylamine) + N#CCOC(=O)C(Cl)Cl; broken N-C in N#CCOC(=O)C(N)Cl 83.2, C-Cl in CCl (chloromethane) 83.6; formed N-C in CN (methylamine) 84.2, C-Cl in N#CCOC(=O)C(Cl)Cl 68.9; ΔH 166.8 - 153.1 = 13.7 kcal/mol